## Acidities, computed (gas phase, 298.15 K, ±0.5 kcal/mol)

### CSC(CCC(N)=O)CC(N)=O

ion formed	atom	deprotonation enthalpy (kcal/mol)
CSC(CCC([NH-])=O)CC(N)=O	N	344.5
CSC(CCC(N)=O)CC([NH-])=O	N	344.7
CSC(C[CH-]C(N)=O)CC(N)=O	C	355.3
CSC([CH-]C(N)=O)CCC(N)=O	C	360.2

### N#CC(N)C[SiH3]

ion formed	atom	deprotonation enthalpy (kcal/mol)
N#C[C-](N)C[SiH3]	C	371.0

### CC(=O)CCSSCCCl

ion formed	atom	deprotonation enthalpy (kcal/mol)
CC(=O)[CH-]CSSCCCl	C	349.9
[CH2-]C(=O)CCSSCCCl	C	355.7

### NCc1ccnc(C(N)=O)n1

ion formed	atom	deprotonation enthalpy (kcal/mol)
[NH-]C(=O)c1nccc(CN)n1	N	358.0
[NH-]Cc1ccnc(C(N)=O)n1	N	378.6

### CC(C)C1CC(N)CO1

ion formed	atom	deprotonation enthalpy (kcal/mol)
CC(C)C1CC([NH-])CO1	N	388.8

### CC(=O)c1[nH]ccc1C

ion formed	atom	deprotonation enthalpy (kcal/mol)
[CH2-]C(=O)c1[nH]ccc1C	C	362.8